Computed vibrations (isolated molecules, harmonic):

C=CC/C=C/C(=O)C[Si](C)(C)C, C10H18OSi

Vibrational wavenumbers, cm⁻¹: 18, 34, 42, 76, 98, 126, 141, 148, 160, 165, 178, 190, 205, 222, 235, 260, 324, 371, 431, 502, 532, 580, 645, 674, 679, 690, 700, 718, 722, 782, 826, 831, 861, 877, 880, 898, 919, 940, 955, 1007, 1020, 1069, 1098, 1140, 1154, 1230, 1288, 1290, 1292, 1299, 1301, 1321, 1324, 1342, 1455, 1456, 1457, 1458, 1459, 1469, 1471, 1476, 1483, 1683, 1694, 1712, 3025, 3027, 3030, 3035, 3055, 3085, 3106, 3109, 3112, 3113, 3113, 3116, 3120, 3143, 3155, 3161, 3166, 3239
Zero-point energy: 664 kJ/mol
Entropy at 298.15 K (vibrations below 60 cm^-1 counted as 60): 541.8 J/(mol K)
Rotational constants (GHz): 1.089, 0.438, 0.356

CS[C@]1([Si](C)(C)CO[C@@H]2CCC[C@H]3N[C@H]32)CNC[C@@H]1C(C)=O, C16H30N2O2SSi

Vibrational wavenumbers, cm⁻¹: 15, 42, 46, 61, 77, 96, 99, 118, 123, 127, 128, 152, 156, 163, 174, 179, 184, 193, 200, 217, 223, 227, 238, 261, 275, 281, 302, 318, 341, 388, 391, 408, 424, 460, 497, 523, 558, 578, 641, 653, 684, 696, 706, 728, 736, 740, 761, 775, 789, 802, 810, 816, 846, 847, 862, 871, 873, 920, 922, 943, 953, 966, 972, 985, 986, 990, 997, 1011, 1044, 1050, 1075, 1088, 1095, 1107, 1115, 1134, 1144, 1146, 1165, 1175, 1210, 1215, 1239, 1246, 1260, 1275, 1281, 1284, 1287, 1295, 1305, 1305, 1335, 1344, 1356, 1359, 1364, 1384, 1386, 1388, 1394, 1399, 1432, 1451, 1453, 1458, 1465, 1469, 1470, 1480, 1482, 1482, 1484, 1487, 1487, 1494, 1503, 1533, 1535, 1745, 2968, 2997, 3013, 3029, 3030, 3031, 3034, 3038, 3041, 3045, 3048, 3056, 3060, 3068, 3079, 3095, 3103, 3108, 3109, 3121, 3123, 3124, 3128, 3131, 3139, 3140, 3156, 3162, 3520, 3575
Zero-point energy: 1178 kJ/mol
Entropy at 298.15 K (vibrations below 60 cm^-1 counted as 60): 704.7 J/(mol K)
Rotational constants (GHz): 0.335, 0.209, 0.183

CO[C@H]1CC[C@H](NC(=O)N[C@H]2CCc3nonc3[C@H]2OC)S1, C13H20N4O4S

Vibrational wavenumbers, cm⁻¹: 15, 19, 32, 47, 65, 73, 84, 108, 117, 134, 157, 173, 190, 209, 215, 223, 254, 270, 291, 314, 335, 356, 390, 401, 417, 436, 451, 456, 495, 533, 571, 587, 628, 637, 649, 683, 712, 719, 728, 782, 811, 836, 872, 879, 886, 895, 909, 945, 946, 949, 981, 1014, 1032, 1035, 1053, 1083, 1093, 1114, 1124, 1136, 1155, 1165, 1182, 1184, 1189, 1193, 1213, 1222, 1232, 1237, 1248, 1259, 1262, 1297, 1309, 1328, 1342, 1357, 1358, 1369, 1372, 1382, 1389, 1399, 1448, 1477, 1478, 1483, 1486, 1488, 1490, 1499, 1501, 1502, 1518, 1520, 1531, 1545, 1624, 1751, 3005, 3016, 3035, 3045, 3049, 3054, 3065, 3071, 3072, 3083, 3088, 3104, 3110, 3117, 3120, 3130, 3148, 3151, 3585, 3620
Zero-point energy: 904 kJ/mol
Entropy at 298.15 K (vibrations below 60 cm^-1 counted as 60): 638.7 J/(mol K)
Rotational constants (GHz): 0.799, 0.094, 0.090